## Proton affinities, calculated (gas phase, 298.15 K, ±0.5 kcal/mol)

### CN(C)C=CC=N

ion formed	atom	proton affinity (kcal/mol)
CN(C)C=CC=[NH2+]	N	247.7
C[NH+](C)C=CC=N	N	214.3

### CN(C)C=CC=NS

ion formed	atom	proton affinity (kcal/mol)
CN(C)C=CC=[NH+]S	N	240.0
C[NH+](C)C=CC=NS	N	215.2
CN(C)C=CC=N[SH2+]	S	207.5

### CN(C)N=CC=CCO

ion formed	atom	proton affinity (kcal/mol)
CN(C)[NH+]=CC=CCO	N	225.5
C[NH+](C)N=CC=CCO	N	225.4

### CN=CC=CP(C)C

ion formed	atom	proton affinity (kcal/mol)
CN=CC=C[PH+](C)C	P	232.4
C[NH+]=CC=CP(C)C	N	231.8

### COC(=O)C=CC=NCC#N

ion formed	atom	proton affinity (kcal/mol)
COC(=O)C=CC=[NH+]CC#N	N	216.3
COC(=O)C=CC=NCC#[NH+]	N	190.5
C[OH+]C(=O)C=CC=NCC#N	O	182.6

### COC(=O)C=CC=NCC(=O)O

ion formed	atom	proton affinity (kcal/mol)
COC(=O)C=CC=[NH+]CC(=O)O	N	223.7
COC(=O)C=CC=NCC(O)=[OH+]	O	209.5
COC(=[OH+])C=CC=NCC(=O)O	O	200.1

### COC(=O)C=CC=N[Si](C)(C)C

ion formed	atom	proton affinity (kcal/mol)
COC(=O)C=CC=[NH+][Si](C)(C)C	N	234.8
COC(=[OH+])C=CC=N[Si](C)(C)C	O	201.6
C[OH+]C(=O)C=CC=N[Si](C)(C)C	O	180.3

### COC(=O)N=CC=CC(C)=O

ion formed	atom	proton affinity (kcal/mol)
COC(=O)[NH+]=CC=CC(C)=O	N	220.3
COC(=[OH+])N=CC=CC(C)=O	O	205.7

### COC=CC=N

ion formed	atom	proton affinity (kcal/mol)
COC=CC=[NH2+]	N	231.2

### COC=CC=NC#N

ion formed	atom	proton affinity (kcal/mol)
COC=CC=NC#[NH+]	N	209.6
COC=CC=[NH+]C#N	N	207.9

### COC=CC=NC(=O)OC

ion formed	atom	proton affinity (kcal/mol)
COC=CC=[NH+]C(=O)OC	N	230.0
COC=CC=NC(=[OH+])OC	O	215.1
COC=CC=NC(=O)[OH+]C	O	194.3

### COC=CC=NC1CC1

ion formed	atom	proton affinity (kcal/mol)
COC=CC=[NH+]C1CC1	N	234.0